# Computed conformers (gas phase, atoms numbered as in the SMILES, hydrogens last, machine-learned potential, ±0.1 kcal/mol)

## COCC#CCc1ccncc1

conformer,shape,ΔE (kcal/mol)
1,C1-O2-C3-C4 -65°; C5-C6-C7-C8 94°,0.00
2,C1-O2-C3-C4 66°; C5-C6-C7-C8 80°,0.02
3,C1-O2-C3-C4 -66°; C5-C6-C7-C8 91°,0.12
4,C1-O2-C3-C4 66°; C5-C6-C7-C8 -77°,0.20
5,C1-O2-C3-C4 66°; C5-C6-C7-C8 -85°,0.27

## COCC#CCl

conformer,shape,ΔE (kcal/mol)
1,C1-O2-C3-C4 -66°,0.00
2,C1-O2-C3-C4 -180°,1.10

## COCC#CO

conformer,shape,ΔE (kcal/mol)
1,C1-O2-C3-C4 65°,0.00
2,C1-O2-C3-C4 -180°,1.75

## COCC#Cc1cccs1

conformer,shape,ΔE (kcal/mol)
1,C1-O2-C3-C4 -65°,0.00
2,C1-O2-C3-C4 179°,1.29

## COCCC#CC(C)=O

conformer,shape,ΔE (kcal/mol)
1,C1-O2-C3-C4 180°; O2-C3-C4-C5 180°,0.00
2,C1-O2-C3-C4 176°; O2-C3-C4-C5 -67°,0.71
3,C1-O2-C3-C4 -177°; O2-C3-C4-C5 67°,0.76
4,C1-O2-C3-C4 -79°; O2-C3-C4-C5 -177°,1.35
5,C1-O2-C3-C4 -69°; O2-C3-C4-C5 -57°,1.73

## COCCC#CCc1ccccc1

conformer,shape,ΔE (kcal/mol)
1,C1-O2-C3-C4 180°; O2-C3-C4-C5 -179°; C6-C7-C8-C9 82°,0.00
2,C1-O2-C3-C4 -180°; O2-C3-C4-C5 -180°; C6-C7-C8-C9 91°,0.01
3,C1-O2-C3-C4 -179°; O2-C3-C4-C5 180°; C6-C7-C8-C9 88°,0.09
4,C1-O2-C3-C4 180°; O2-C3-C4-C5 180°; C6-C7-C8-C9 87°,0.11
5,C1-O2-C3-C4 179°; O2-C3-C4-C5 179°; C6-C7-C8-C9 -89°,0.16